Interaction energies of NCCCN=O and COC=O, N···C (computed, isolated molecules, molecules kept rigid in the shapes that they have in contact, zero with the same shapes far apart, machine-learned potential, ±0.4 kJ/mol)

distance (Å)	interaction energy (kJ/mol)
2.76	-16
2.96	-23
3.16	-24
3.36	-23
3.56	-21
3.86	-18
4.16	-14
4.66	-9
5.16	-6
6.16	-3
7.16	-1
9.16	0